Computed conformers (gas phase, atoms numbered as in the SMILES, hydrogens last, from a machine-learned potential, ±0.1 kcal/mol)

**CN(C)[C@@H]1c2nnoc2[C@](F)(C=O)C[C@@H]1S**

conformer	shape	relative energy (kcal/mol)
1	C1-N2-C4-C5 24°; C9-C10-C12-O13 -71°; C14-C15-S16-H28 -83°	0.00
2	C1-N2-C4-C5 43°; C9-C10-C12-O13 131°; C14-C15-S16-H28 -102°	2.45
3	C1-N2-C4-C5 -68°; C9-C10-C12-O13 -168°; C14-C15-S16-H28 -147°	3.48
4	C1-N2-C4-C5 -151°; C9-C10-C12-O13 -79°; C14-C15-S16-H28 65°	3.55

**OCc1cc(O[C@@H]2Cc3cnnnc3N2)nnn1**

conformer	shape	relative energy (kcal/mol)
1	H19-O1-C2-C3 -30°; O1-C2-C3-C4 -157°; C4-C5-O6-C7 178°; C5-O6-C7-C8 -179°; hydrogen bond O1-H···N18 2.11 Å	0.00
2	H19-O1-C2-C3 -27°; O1-C2-C3-C4 -160°; C4-C5-O6-C7 179°; C5-O6-C7-C8 -180°; hydrogen bond O1-H···N18 2.09 Å	0.03
3	H19-O1-C2-C3 -178°; O1-C2-C3-C4 0°; C4-C5-O6-C7 -177°; C5-O6-C7-C8 -80°	1.29
4	H19-O1-C2-C3 36°; O1-C2-C3-C4 150°; C4-C5-O6-C7 -178°; C5-O6-C7-C8 -79°; hydrogen bond O1-H···N18 2.16 Å	1.55

**O=C1NC(=O)[C@@H](CCO)[C@@H]1Br**

conformer	shape	relative energy (kcal/mol)
1	C4-C6-C7-C8 49°; C6-C7-C8-O9 58°; C7-C8-O9-H18 -177°	0.00
2	C4-C6-C7-C8 -51°; C6-C7-C8-O9 -46°; C7-C8-O9-H18 84°; hydrogen bond O9-H···O5 2.16 Å	0.11
3	C4-C6-C7-C8 -166°; C6-C7-C8-O9 -63°; C7-C8-O9-H18 176°	0.81
4	C4-C6-C7-C8 79°; C6-C7-C8-O9 -45°; C7-C8-O9-H18 -174°	1.13
5	C4-C6-C7-C8 -70°; C6-C7-C8-O9 -63°; C7-C8-O9-H18 165°	1.38

**CC(C)[C@@H]1C[C@@H](C(N)=O)CC[C@@H]1N(C)C**

conformer	shape	relative energy (kcal/mol)
1	C1-C2-C4-C5 -41°; C5-C6-C7-N8 13°; C6-C7-N8-H27 -178°; C11-C12-N13-C14 50°; C2 on C4 axial; C7 on C6 equatorial; N13 on C12 equatorial	0.00
2	C1-C2-C4-C5 -178°; C5-C6-C7-N8 -52°; C6-C7-N8-H27 -12°; C11-C12-N13-C14 76°; C2 on C4 equatorial; C7 on C6 axial; N13 on C12 axial	0.79
3	C1-C2-C4-C5 -174°; C5-C6-C7-N8 175°; C6-C7-N8-H27 170°; C11-C12-N13-C14 71°; C2 on C4 equatorial; C7 on C6 axial; N13 on C12 axial	0.95
4	C1-C2-C4-C5 172°; C5-C6-C7-N8 172°; C6-C7-N8-H27 170°; C11-C12-N13-C14 -171°; C2 on C4 equatorial; C7 on C6 axial; N13 on C12 axial	1.33
5	C1-C2-C4-C5 55°; C5-C6-C7-N8 170°; C6-C7-N8-H27 10°; C11-C12-N13-C14 75°; C2 on C4 equatorial; C7 on C6 axial; N13 on C12 axial	2.14

**CN(C)[C@@H](C=O)/C=C\C(N)=O**

conformer	shape	relative energy (kcal/mol)
1	C1-N2-C4-C5 -175°; N2-C4-C5-O6 -153°; N2-C4-C7-C8 146°; C7-C8-C9-N10 42°; C8-C9-N10-H22 175°; hydrogen bond N10-H···O6 2.03 Å	0.00
2	C1-N2-C4-C5 -71°; N2-C4-C5-O6 136°; N2-C4-C7-C8 102°; C7-C8-C9-N10 175°; C8-C9-N10-H22 -8°	0.87
3	C1-N2-C4-C5 -71°; N2-C4-C5-O6 172°; N2-C4-C7-C8 139°; C7-C8-C9-N10 46°; C8-C9-N10-H22 15°; hydrogen bond N10-H···O6 2.06 Å	1.29
4	C1-N2-C4-C5 -174°; N2-C4-C5-O6 4°; N2-C4-C7-C8 -66°; C7-C8-C9-N10 34°; C8-C9-N10-H22 -172°; hydrogen bond N10-H···N2 1.96 Å	2.45

**CC(=O)C/C=N/OC(=O)Cc1ccccc1**

conformer	shape	relative energy (kcal/mol)
1	C1-C2-C4-C5 78°; C2-C4-C5-N6 -107°; C5-N6-O7-C8 -168°; N6-O7-C8-O9 -179°; O7-C8-C10-C11 69°	0.00
2	C1-C2-C4-C5 170°; C2-C4-C5-N6 -127°; C5-N6-O7-C8 178°; N6-O7-C8-O9 1°; O7-C8-C10-C11 88°	0.53
3	C1-C2-C4-C5 168°; C2-C4-C5-N6 -129°; C5-N6-O7-C8 171°; N6-O7-C8-O9 -1°; O7-C8-C10-C11 80°	0.56
4	C1-C2-C4-C5 -147°; C2-C4-C5-N6 122°; C5-N6-O7-C8 157°; N6-O7-C8-O9 177°; O7-C8-C10-C11 -64°	0.89